## Calculated conformers (gas phase, atoms numbered as in the SMILES, hydrogens last, ±0.4 kJ/mol)

### Cc1cccc(C[C@@H](B(O)O)[C@@H]2C[C@H](C=O)C[C@@H]2C=O)c1

conformer  shape                                                                                                                             relative energy (kJ/mol)
1          C5-C6-C7-C8 110°; C6-C7-C8-B9 174°; C7-C8-B9-O10 38°; C8-B9-O10-H31 176°; C8-B9-O11-H32 -12°; hydrogen bond O11-H···O20 1.95 Å    0.0
2          C5-C6-C7-C8 71°; C6-C7-C8-B9 64°; C7-C8-B9-O10 106°; C8-B9-O10-H31 -177°; C8-B9-O11-H32 6°                                        2.0
3          C5-C6-C7-C8 111°; C6-C7-C8-B9 173°; C7-C8-B9-O10 -140°; C8-B9-O10-H31 -4°; C8-B9-O11-H32 -179°; hydrogen bond O10-H···O20 2.13 Å  9.5
4          C5-C6-C7-C8 -71°; C6-C7-C8-B9 175°; C7-C8-B9-O10 58°; C8-B9-O10-H31 -179°; C8-B9-O11-H32 179°                                     21.0
5          C5-C6-C7-C8 77°; C6-C7-C8-B9 58°; C7-C8-B9-O10 56°; C8-B9-O10-H31 180°; C8-B9-O11-H32 178°                                        21.8

### Cc1cccc(C[C@@H](B(O)O)[C@H]2C[C@@H](C=O)C[C@@H]2C=O)c1

conformer  shape                                                                                                                           relative energy (kJ/mol)
1          C5-C6-C7-C8 72°; C6-C7-C8-B9 60°; C7-C8-B9-O10 103°; C8-B9-O10-H31 5°; C8-B9-O11-H32 6°; hydrogen bond O10-H···O20 1.98 Å       0.0
2          C5-C6-C7-C8 75°; C6-C7-C8-B9 54°; C7-C8-B9-O10 -92°; C8-B9-O10-H31 4°; C8-B9-O11-H32 -180°                                      0.1
3          C5-C6-C7-C8 79°; C6-C7-C8-B9 57°; C7-C8-B9-O10 82°; C8-B9-O10-H31 -179°; C8-B9-O11-H32 3°                                       0.8
4          C5-C6-C7-C8 -105°; C6-C7-C8-B9 -66°; C7-C8-B9-O10 112°; C8-B9-O10-H31 -1°; C8-B9-O11-H32 -2°; hydrogen bond O10-H···O20 1.93 Å  1.4
5          C5-C6-C7-C8 -55°; C6-C7-C8-B9 173°; C7-C8-B9-O10 -132°; C8-B9-O10-H31 -179°; C8-B9-O11-H32 -179°                                18.0

### C=C/C=C(\C(C)=O)C(=O)O

conformer  shape                                                                                                   relative energy (kJ/mol)
1          C1-C2-C3-C4 179°; C3-C4-C5-C6 -142°; C3-C4-C8-O9 -172°; C4-C8-O10-H18 -178°                             0.0
2          C1-C2-C3-C4 179°; C3-C4-C5-C6 -21°; C3-C4-C8-O9 13°; C4-C8-O10-H18 0°; hydrogen bond O10-H···O7 1.68 Å  1.2
3          C1-C2-C3-C4 180°; C3-C4-C5-C6 -138°; C3-C4-C8-O9 8°; C4-C8-O10-H18 178°                                 3.6
4          C1-C2-C3-C4 41°; C3-C4-C5-C6 43°; C3-C4-C8-O9 -23°; C4-C8-O10-H18 -1°; hydrogen bond O10-H···O7 1.74 Å  15.1
5          C1-C2-C3-C4 178°; C3-C4-C5-C6 157°; C3-C4-C8-O9 140°; C4-C8-O10-H18 -9°                                 24.4

### C=C[C@@H](CO)O/C=C/c1cccs1

conformer  shape                                                                                      relative energy (kJ/mol)
1          C1-C2-C3-C4 105°; C2-C3-C4-O5 180°; C3-C4-O5-H20 -54°; C2-C3-O6-C7 77°; C3-O6-C7-C8 -2°    0.0
2          C1-C2-C3-C4 119°; C2-C3-C4-O5 179°; C3-C4-O5-H20 -52°; C2-C3-O6-C7 71°; C3-O6-C7-C8 179°   1.5
3          C1-C2-C3-C4 104°; C2-C3-C4-O5 180°; C3-C4-O5-H20 -54°; C2-C3-O6-C7 76°; C3-O6-C7-C8 -2°    3.1
4          C1-C2-C3-C4 119°; C2-C3-C4-O5 180°; C3-C4-O5-H20 -54°; C2-C3-O6-C7 71°; C3-O6-C7-C8 -166°  5.4
5          C1-C2-C3-C4 107°; C2-C3-C4-O5 -65°; C3-C4-O5-H20 58°; C2-C3-O6-C7 68°; C3-O6-C7-C8 177°    7.3

### C=C[C@@H](CO)O/C=C\c1cccs1

conformer  shape                                                                                        relative energy (kJ/mol)
1          C1-C2-C3-C4 -111°; C2-C3-C4-O5 -175°; C3-C4-O5-H20 -56°; C2-C3-O6-C7 79°; C3-O6-C7-C8 -166°  0.0
2          C1-C2-C3-C4 115°; C2-C3-C4-O5 -180°; C3-C4-O5-H20 -52°; C2-C3-O6-C7 74°; C3-O6-C7-C8 176°    1.8
3          C1-C2-C3-C4 123°; C2-C3-C4-O5 60°; C3-C4-O5-H20 55°; C2-C3-O6-C7 61°; C3-O6-C7-C8 171°       5.5
4          C1-C2-C3-C4 119°; C2-C3-C4-O5 61°; C3-C4-O5-H20 61°; C2-C3-O6-C7 165°; C3-O6-C7-C8 141°      7.5

### C#CCCC=S

conformer  shape                                 relative energy (kJ/mol)
1          C2-C3-C4-C5 -61°; C3-C4-C5-S6 -119°   0.0
2          C2-C3-C4-C5 -177°; C3-C4-C5-S6 -114°  1.8
3          C2-C3-C4-C5 63°; C3-C4-C5-S6 -127°    2.6